# Geometry (calculated, isolated molecules, Å, at the energy minimum)

## NC[C@@H]1CCCC[C@]2(CCC[C@@H]3C[C@@H]4CC[C@@H]5CO[C@@]534)NNC[C@H]12, C20H35N3O

59
NC[C@@H]1CCCC[C@]2(CCC[C@@H]3C[C@@H]4CC[C@@H]5CO[C@@]534)NNC[C@H]12 C20H35N3O
C 0.3456 -0.5846 2.4920
H 3.8363 0.2254 -2.5679
C -0.0509 -0.0891 -4.7223
H -2.4936 -0.8358 -2.4121
H 0.5892 0.3063 6.4817
C 0.3406 0.0836 5.4472
H 1.3472 -0.0873 -2.3782
C -1.4966 -0.4502 -2.6458
C -1.2081 0.6174 -1.5890
C -1.0403 0.0203 2.3074
H 1.0879 0.1517 2.1670
C 1.1776 0.9508 -2.6972
H 0.7906 -1.9055 5.7195
H -1.8032 -0.7615 2.3514
C 0.9332 0.9518 -4.2057
H 0.3592 -1.0876 -4.5408
H 2.5562 1.7995 -1.2806
H 0.6151 1.9486 -4.5210
H -2.0957 -0.6939 -4.6839
C -1.1879 0.7878 0.9936
C 1.2027 -2.4714 3.2266
H -2.1611 1.2809 0.9645
C -0.9064 -2.4573 4.6501
H 0.6379 -3.9740 4.7093
H -0.8127 -1.2907 -2.4961
H 2.2060 -2.8879 3.2531
H -0.7865 2.8873 -3.3326
C 0.0362 1.5169 -1.8399
H 1.8878 0.7716 -4.7056
N 3.7184 1.1840 -2.8697
C -0.5837 2.8521 -2.2621
N -2.3584 1.5614 -1.5442
O 1.5419 -0.0008 4.6062
H -1.8449 -0.8714 -0.1759
H 3.7420 1.1818 -3.8794
C 0.6799 -1.9641 1.8680
N -1.8661 2.9093 -1.5568
H -1.6967 3.1513 -0.5871
H -0.1294 0.0191 -5.8062
H -2.8954 1.4660 -2.3968
H 1.4249 -1.9235 1.0753
H -1.4020 -2.9895 5.4595
H -1.8624 0.9769 -4.2423
C 2.4652 1.7270 -2.3663
H 0.0270 3.7165 -2.0029
H -0.4276 1.5748 0.9768
H -1.2501 0.7072 3.1296
H -1.6618 -2.0980 3.9543
C -1.4464 -0.0270 -4.1137
H 2.3724 2.7510 -2.7381
C -1.0697 -0.1009 -0.2377
H 0.4779 1.6948 -0.8549
H -0.1079 -0.6235 -0.2381
H -0.3540 0.8198 5.0467
C 0.1483 -3.3764 3.9395
C 0.8799 -1.0745 3.8589
H -0.1868 -2.5166 1.5030
H -0.3113 -4.0651 3.2310
C 0.0705 -1.3846 5.0786

Rotational constants (GHz): 0.413, 0.113, 0.108

## NC[C@@H]1CCCC[C@@]2(N)CCCCC[C@@H]12, C13H26N2

41
NC[C@@H]1CCCC[C@@]2(N)CCCCC[C@@H]12 C13H26N2
H -0.7407 -0.6137 1.8687
H 0.2931 -2.2359 0.8162
H 0.9041 -0.2549 -2.8922
N -3.0249 -1.8022 1.7918
C 2.2339 -1.7106 -2.0115
H 3.2087 -1.6945 -1.5150
H -0.6633 -0.6217 -1.1126
H -2.2435 1.4323 0.2251
C -2.2402 -1.4537 0.6086
H -0.4296 1.3161 -2.1891
H -2.9188 0.6835 1.6749
C -1.2457 1.9451 2.0674
C 1.2186 -2.3781 -1.0935
C 1.9312 0.6912 -1.2252
H 1.6848 -1.2049 0.6697
H 0.3146 -2.6135 -1.6643
H 1.3317 1.0096 1.5555
H -2.9277 -1.0774 -0.1532
H -1.9447 2.7058 2.4225
H -0.4474 3.3144 0.6301
H -0.8947 1.4122 2.9578
H 2.5993 0.0509 -3.1630
H -2.4366 -2.2702 2.4693
H 2.2605 1.6744 -1.5710
H 2.6984 0.3520 -0.5230
H 1.8589 2.3406 0.5568
H -3.7633 -2.4493 1.5515
C -1.2318 -0.3435 0.9232
C -0.1424 -0.3790 -0.1765
C 0.8027 -1.5593 0.1281
H -1.7238 -2.3161 0.1715
C -0.0699 2.6464 1.4056
C -1.9898 0.9608 1.1744
C 1.8853 -0.2799 -2.4071
H 0.4237 3.2795 2.1472
H 0.1471 2.6598 -1.4913
C 0.6066 0.9445 -0.4695
N -0.2950 1.7686 -1.2918
H 1.6290 -3.3339 -0.7602
H 2.3542 -2.3218 -2.9085
C 0.9873 1.7261 0.8027

Rotational constants (GHz): 0.766, 0.517, 0.357

## NC[C@@H]1CCCC[C@@H]2CCC[C@@H]2N1, C11H22N2

35
NC[C@@H]1CCCC[C@@H]2CCC[C@@H]2N1 C11H22N2
C -1.4909 -1.9873 -1.5543
H 2.2403 -0.5408 0.1131
H -1.3575 3.1294 3.0494
H 0.5673 -2.1569 -1.0276
H 1.0474 0.6247 1.9011
H -2.6004 -0.8127 0.6542
H -3.0834 -2.9449 -0.3740
C 1.6707 1.5439 0.0802
N -0.5804 0.5551 0.5593
H 3.4214 0.5037 -0.6257
C 0.3352 -0.2836 -2.0376
H -1.4526 -3.5384 -0.0604
H -2.1753 -1.2000 -1.8847
H -1.8205 -1.9242 1.7770
H -1.3442 -2.6733 -2.3884
H -1.3377 0.7427 1.2057
C -1.8092 -1.5612 0.7501
C 2.3481 0.3208 -0.5508
C 0.5831 1.2371 1.1050
H 1.2436 2.1790 -0.7017
C 0.1033 2.5387 1.7360
H -0.2213 0.6358 -1.8489
C -0.4700 -0.8903 0.3812
H 0.9725 3.0916 2.1059
H 0.3209 -1.2789 1.0355
H 2.1011 0.7817 -2.6270
C 1.8351 -0.0301 -1.9442
H 0.1048 -0.5903 -3.0613
H -0.3677 3.1404 0.9571
C -2.0387 -2.6470 -0.2963
H -0.4602 1.8903 3.5937
C -0.1778 -1.3545 -1.0857
N -0.8999 2.2742 2.7674
H 2.4264 2.1434 0.5940
H 2.3668 -0.9182 -2.2974

Rotational constants (GHz): 1.002, 0.655, 0.434

## NC[C@@H]1CCCC[C@H]2CCC[C@H]2N1, C11H22N2

35
NC[C@@H]1CCCC[C@H]2CCC[C@H]2N1 C11H22N2
C 1.9025 -0.7925 -0.5593
H -0.5931 -3.9890 -1.1851
C 0.6016 -1.5393 -0.8083
H 0.2783 3.1549 -0.6024
H -0.8927 -4.2688 0.3839
C 1.8280 1.7583 -1.0060
H 1.4173 -3.3775 -0.0478
C 2.1420 0.3633 -1.5383
H 1.5581 0.1873 -2.4451
H -0.2731 1.7508 -1.5020
H -1.3754 -1.2431 -0.8424
H 0.6216 -1.8828 -1.8505
H -1.9144 2.7203 0.2829
H 2.7144 -1.5178 -0.6426
H -2.5569 -0.8062 1.4161
H -1.0463 3.1711 1.7457
H -0.2012 -0.5373 1.3824
C -2.2588 1.3337 1.8813
C -0.1742 1.4905 0.6281
H 2.1635 2.4789 -1.7559
H -1.8367 1.0954 2.8607
H 3.1918 0.3580 -1.8386
C 0.3692 2.0674 -0.6777
H -3.2730 1.6999 2.0352
C -0.7095 0.0182 0.5846
C 0.4974 -2.7918 0.0640
H 2.4383 1.9426 -0.1152
H 0.4241 -2.5076 1.1149
H -2.7712 0.3109 0.0639
N -0.5592 -0.6611 -0.6978
H 0.6233 1.5364 1.3763
N -0.7122 -3.5361 -0.2877
C -1.3657 2.3223 1.1414
H 1.9305 -0.4263 0.4717
C -2.1884 0.1171 0.9697

Rotational constants (GHz): 0.953, 0.710, 0.444

## NC[C@@H]1CCCC[C@@H]2CCCC[C@@H]2[C@@H]1CC(=O)[C@@H]1CCCOCN1, C20H36N2O2

60
NC[C@@H]1CCCC[C@@H]2CCCC[C@@H]2[C@@H]1CC(=O)[C@@H]1CCCOCN1 C20H36N2O2
H 3.0493 0.3748 0.3283
H 0.5163 1.2731 -2.1509
H 2.9316 -0.8641 2.3247
C 1.2003 -3.1810 2.2693
H 3.0763 1.1847 3.9966
H -0.7491 2.7383 -1.1355
H -0.5127 0.8488 0.0358
H -2.7436 1.6857 -0.2062
N -0.2610 3.3620 -0.5012
H 0.0352 0.0692 2.5378
C -0.3080 -0.6555 -2.2133
C 1.3032 -3.2111 0.7468
C -3.1388 1.5283 -1.2087
H 1.6011 1.6992 3.2385
H -4.2798 -1.8590 -1.6044
C 0.6863 0.3257 -1.6384
H -3.4753 2.4887 -1.6119
H -4.7171 -1.7388 -3.3002
C 2.5053 1.1113 3.0690
O 0.0438 -1.6342 -2.8374
H -0.7321 -2.2455 2.4122
H -0.3072 -1.2784 0.4915
C 1.1513 2.9972 -0.4152
C -4.7661 0.1049 -2.2172
C 3.3525 1.7350 1.9572
C -4.1478 -1.2539 -2.5038
H 1.6853 -0.0220 -1.8977
H 2.0309 -3.9616 0.4336
H 0.8282 -4.1391 2.6362
C 0.5248 0.5402 -0.1258
H -4.6281 0.7953 -3.0579
H 3.4298 1.9949 -0.1773
H 3.3856 2.8179 2.1053
H -5.8377 -0.0026 -2.0540
H 4.3816 1.3794 2.0518
H 0.2673 -2.0267 3.8403
H 1.6774 3.8036 0.0999
C 0.7531 -0.6884 2.2042
H 0.9404 1.9406 1.3784
H -1.9904 -0.6713 -0.9272
H 2.6931 -1.5944 0.4275
C 1.3555 1.7198 0.3944
H -2.3113 1.2613 -3.0422
H 0.3384 -3.5164 0.3295
H 2.1968 -3.0508 2.6986
C -1.8001 -0.3849 -1.9672
C 0.2903 -2.0516 2.7489
C 2.8500 1.4217 0.5511
H -2.2817 -2.2442 -2.9224
C 2.1219 -0.3583 2.8537
H 1.6351 2.8887 -1.3949
C 0.6662 -0.7959 0.6591
H 1.6403 -1.9238 -0.9302
H -2.5588 -0.8315 -3.9054
C 1.6673 -1.8473 0.1554
H 2.0932 -0.8257 3.8409
N -2.0935 1.0460 -2.0788
H -0.3567 4.2959 -0.8773
O -4.2341 0.6551 -1.0224
C -2.6739 -1.2292 -2.8915

Rotational constants (GHz): 0.335, 0.166, 0.139

## NC[C@@H]1CCCC[C@@H]2CCCC[C@H]2[C@H]1CC(=O)[C@@H]1CCCOCN1, C20H36N2O2

60
NC[C@@H]1CCCC[C@@H]2CCCC[C@H]2[C@H]1CC(=O)[C@@H]1CCCOCN1 C20H36N2O2
H 0.0421 2.8263 -2.7160
C 0.2311 -3.0970 0.8833
H -0.4111 0.3252 4.7825
H -2.3334 -1.7794 1.8258
H 2.8846 -0.7936 1.1526
H -0.5661 1.2771 -4.6547
C 1.1684 1.1101 2.5804
H -2.2153 -0.5957 0.5525
H -0.2287 -1.1130 2.7874
C -1.6364 0.4287 3.0287
C 1.4824 -2.3483 1.3787
H 1.6750 0.3024 3.1206
C 1.0984 -0.0290 0.2635
H -0.1382 -3.6910 1.7245
H -3.0685 0.6995 -4.4760
H 2.2896 -2.1677 -2.6803
H -0.0903 2.7845 3.0104
C 2.0647 -1.1957 0.5451
H 3.2745 -2.6369 -0.4808
H -0.2862 1.3485 1.0612
N 0.5523 0.8364 -2.9639
H 1.3132 -1.9812 2.3870
H 2.4098 0.7194 -1.2888
H -0.6442 -1.8678 -0.6616
H 0.5394 -3.8317 0.1329
H -2.4120 -0.2013 3.4708
H -1.4665 1.7266 4.7501
C -0.2940 0.4160 -4.0379
H 0.2623 -0.2943 -4.6461
C 0.3192 1.9261 3.5509
H 2.5856 1.5788 0.2436
H 3.4825 -1.0050 -1.0782
C 1.8682 1.1167 -0.4319
C -2.6353 0.5039 -3.4888
H -3.3318 -0.1303 -2.9414
H -2.1475 1.1870 2.4253
H -1.5971 2.5511 -0.9027
H 0.3673 -0.3763 -0.4606
C 0.0295 1.9044 -2.1259
H 2.2769 -3.0934 1.4815
H -1.7080 -3.0458 0.0194
C -1.4165 1.7411 -1.6117
N 1.7872 -1.9052 -1.8422
C -2.4381 1.8206 -2.7432
H 0.8187 0.0102 -2.4346
H 0.9412 2.3253 4.3537
C -0.8233 1.1008 4.1293
O 0.8826 3.2843 -0.4003
C -0.9432 -2.3119 0.2861
H -2.1341 2.6096 -3.4345
C -1.6160 -1.2616 1.1823
C 2.7336 -1.7185 -0.7366
C -0.7448 -0.4221 2.1185
O -1.4630 -0.2823 -3.6199
C 0.2989 0.5136 1.4686
H -1.5192 0.7961 -1.0740
H 1.1511 -2.6662 -1.6423
C 0.9464 2.1973 -0.9368
H 1.9429 1.7530 2.1636
H -3.4109 2.1216 -2.3493

Rotational constants (GHz): 0.304, 0.199, 0.175